# Calculated enthalpies of isomers (isolated molecules, 298.15 K)

## C8H8F3NO2 (±0.6 kcal/mol)

isomer	relative enthalpy (kcal/mol)
O=C1NC(=O)[C@H](C2CC2)[C@H]1C(F)(F)F	0.0
C[C@H](O)c1ncccc1OC(F)(F)F	8.3
NC(=O)[C@@H]1C=C[C@H](OC(F)(F)F)C=C1	11.2
COCc1cncc(OC(F)(F)F)c1	25.0

## C9H20N6S (±0.3 kcal/mol)

isomer	relative enthalpy (kcal/mol)
NN[C@H]1CC[C@]2(NN)CN[C@H]3SCN[C@]32C1	0.0
NN[C@H]1CC[C@@]2(NN)CN[C@H]3SCN[C@@]32C1	15.3
NN[C@H]1CC[C@]2(NN)CN[C@H]3SCN[C@@]32C1	44.5
NN[C@H]1CC[C@@]2(NN)CN[C@@H]3SCN[C@]32C1	45.7

## C6H10O4S (±0.5 kcal/mol)

isomer	relative enthalpy (kcal/mol)
CS[C@H](CC(=O)O)OC(C)=O	0.0
CC(=O)OC[C@H](S)OC(C)=O	5.4